Conformers (computed, gas phase, atoms numbered as in the SMILES, hydrogens last, machine-learned potential, ±0.1 kcal/mol)

CC(=O)N[C@H]1CCN[C@@H](/N=C/c2nnc[nH]2)C1:

{"conformer": "1", "shape": "C1-C2-N4-C5 176°; C2-N4-C5-C6 159°; N8-C9-N10-C11 12°; N10-C11-C12-N13 179°; N4 on C5 equatorial; N10 on C9 equatorial", "relative_energy_kcal_per_mol": 0.00}
{"conformer": "2", "shape": "C1-C2-N4-C5 178°; C2-N4-C5-C6 157°; N8-C9-N10-C11 -130°; N10-C11-C12-N13 -179°; N4 on C5 equatorial; N10 on C9 equatorial", "relative_energy_kcal_per_mol": 0.62}
{"conformer": "3", "shape": "C1-C2-N4-C5 179°; C2-N4-C5-C6 158°; N8-C9-N10-C11 -126°; N10-C11-C12-N13 180°; N4 on C5 equatorial; N10 on C9 equatorial", "relative_energy_kcal_per_mol": 1.18}
{"conformer": "4", "shape": "C1-C2-N4-C5 -176°; C2-N4-C5-C6 78°; N8-C9-N10-C11 -122°; N10-C11-C12-N13 179°; N4 on C5 equatorial; N10 on C9 equatorial", "relative_energy_kcal_per_mol": 1.21}
{"conformer": "5", "shape": "C1-C2-N4-C5 178°; C2-N4-C5-C6 -62°; N8-C9-N10-C11 -125°; N10-C11-C12-N13 179°; N4 on C5 equatorial; N10 on C9 equatorial", "relative_energy_kcal_per_mol": 2.32}

CC(=O)N[C@H]1CCN[C@@H](/N=C\c2nnc[nH]2)C1:

{"conformer": "1", "shape": "C1-C2-N4-C5 -178°; C2-N4-C5-C6 162°; N8-C9-N10-C11 -161°; N10-C11-C12-N13 160°; N4 on C5 equatorial; N10 on C9 equatorial; hydrogen bond N16-H···O3 2.02 Å", "relative_energy_kcal_per_mol": 0.00}
{"conformer": "2", "shape": "C1-C2-N4-C5 174°; C2-N4-C5-C6 148°; N8-C9-N10-C11 -78°; N10-C11-C12-N13 -157°; N4 on C5 equatorial; N10 on C9 equatorial; hydrogen bond N16-H···N8 1.93 Å", "relative_energy_kcal_per_mol": 0.32}
{"conformer": "3", "shape": "C1-C2-N4-C5 -176°; C2-N4-C5-C6 -63°; N8-C9-N10-C11 -77°; N10-C11-C12-N13 -156°; N4 on C5 equatorial; N10 on C9 equatorial; hydrogen bond N16-H···N8 1.90 Å", "relative_energy_kcal_per_mol": 1.25}
{"conformer": "4", "shape": "C1-C2-N4-C5 -176°; C2-N4-C5-C6 -63°; N8-C9-N10-C11 56°; N10-C11-C12-N13 164°; N4 on C5 equatorial; N10 on C9 equatorial; hydrogen bond N16-H···N8 1.95 Å", "relative_energy_kcal_per_mol": 1.95}